## Conformers of N#Cc1ccc(CC(=O)/N=C/Br)cc1, calculated (gas phase, atoms numbered as in the SMILES, hydrogens last, ±0.4 kJ/mol)

| conformer | shape | ΔE (kJ/mol) |
| --- | --- | --- |
| 1 | C5-C6-C7-C8 94°; C6-C7-C8-O9 116°; C7-C8-N10-C11 123° | 0.0 |
| 2 | C5-C6-C7-C8 -93°; C6-C7-C8-O9 -108°; C7-C8-N10-C11 -115° | 0.1 |
| 3 | C5-C6-C7-C8 83°; C6-C7-C8-O9 -98°; C7-C8-N10-C11 140° | 3.0 |
| 4 | C5-C6-C7-C8 67°; C6-C7-C8-O9 -15°; C7-C8-N10-C11 -137° | 3.1 |